**Tautomers, computed (gas phase, 298.15 K, ±0.6 kcal/mol)**

tautomer A: tautomer B; ΔH (A to B) (kcal/mol); ΔG (A to B) (kcal/mol); B at equilibrium (%)
- CC(=O)ON1CCC(N(C)C)CC1=O: C=C(O)ON1CCC(N(C)C)CC1=O; 22.8; 23.3; <1
- CC(=O)ON1CCC(N(C)C)CC1=O: C=C(O)ON1CCC(N(C)C)C=C1O; 42.3; 42.9; <1
- CC(=O)ON1CCC(N(C)C)CC1=O: CC(=O)ON1CCC(N(C)C)C=C1O; 17.1; 17.1; <1
- CC(=O)c1ccc2cc(S(C)(=O)=O)oc2c1: C=C(O)c1ccc2cc(S(C)(=O)=O)oc2c1; 11.8; 12.1; <1
- O=C(CCF)NCBr: OC(=CCF)NCBr; 20.2; 20.6; <1
- O=C(CCF)NCBr: OC(CCF)=NCBr; 14.3; 14.5; <1
- O=C(NC[N+](=O)[O-])C(CCl)C1CC1: O=[N+]([O-])CNC(O)=C(CCl)C1CC1; 20.4; 20.4; <1
- O=C(NC[N+](=O)[O-])C(CCl)C1CC1: O=C(NC=[N+]([O-])O)C(CCl)C1CC1; 14.0; 13.6; <1
- O=C(NC[N+](=O)[O-])C(CCl)C1CC1: O=[N+]([O-])CN=C(O)C(CCl)C1CC1; 14.3; 14.5; <1
- O=C(NC[N+](=O)[O-])C(CCl)C1CC1: [O-][N+](O)=CN=C(O)C(CCl)C1CC1; 18.4; 18.7; <1
- Cc1cccc(C(=O)NCC(=O)O)c1: Cc1cccc(C(O)=NC=C(O)O)c1; 31.2; 31.4; <1
- Cc1cccc(C(=O)NCC(=O)O)c1: Cc1cccc(C(=O)NC=C(O)O)c1; 19.6; 20.7; <1
- Cc1cccc(C(=O)NCC(=O)O)c1: Cc1cccc(C(O)=NCC(=O)O)c1; 13.3; 14.3; <1
- C#CCC(=O)OC(C=C)c1ccc(Cl)cc1: C#CC=C(O)OC(C=C)c1ccc(Cl)cc1; 17.5; 17.7; <1